# Conformers of CC(C)(C)[C@@H]1CCC[C@H](C2CC2)O1 (calculated, gas phase, atoms numbered as in the SMILES, hydrogens last, from a machine-learned potential, ±0.004 eV)

conformer: shape | relative energy (eV)
- 1: C1-C2-C5-C6 -177°; C8-C9-C10-C11 85°; C2 on C5 equatorial; C10 on C9 equatorial | 0.000
- 2: C1-C2-C5-C6 -178°; C8-C9-C10-C11 -156°; C2 on C5 equatorial; C10 on C9 equatorial | 0.002
- 3: C1-C2-C5-C6 63°; C8-C9-C10-C11 39°; C2 on C5 equatorial; C10 on C9 equatorial | 0.070
- 4: C1-C2-C5-C6 -54°; C8-C9-C10-C11 160° | 0.220
- 5: C1-C2-C5-C6 -172°; C8-C9-C10-C11 -84° | 0.223